Computed torsional energies (gas phase, the rest relaxed at each angle, atoms numbered as in the SMILES, hydrogens last, ±0.004 eV)

**CS/C=C/[SiH3]**

| C1-S2-C3-C4 angle (degrees) | torsional energy (eV) |
| --- | --- |
| 0 | 0.000 |
| 15 | 0.024 |
| 30 | 0.087 |
| 45 | 0.168 |
| 60 | 0.229 |
| 75 | 0.251 |
| 90 | 0.241 |
| 105 | 0.208 |
| 120 | 0.164 |
| 135 | 0.124 |
| 150 | 0.097 |
| 165 | 0.086 |
| 180 | 0.083 |
| 195 | 0.086 |
| 210 | 0.097 |
| 225 | 0.124 |
| 240 | 0.164 |
| 255 | 0.208 |
| 270 | 0.241 |
| 285 | 0.251 |
| 300 | 0.229 |
| 315 | 0.168 |
| 330 | 0.087 |
| 345 | 0.024 |

**CC[C@@H]1CC[C@@H](c2ccccc2)C1=O**

| C5-C6-C7-C8 angle (degrees) | torsional energy (eV) |
| --- | --- |
| 0 | 0.004 |
| 15 | 0.009 |
| 30 | 0.016 |
| 45 | 0.010 |
| 60 | 0.001 |
| 75 | 0.001 |
| 90 | 0.009 |
| 105 | 0.021 |
| 120 | 0.034 |
| 135 | 0.041 |
| 150 | 0.033 |
| 165 | 0.015 |
| 180 | 0.003 |
| 195 | 0.010 |
| 210 | 0.016 |
| 225 | 0.009 |
| 240 | 0.000 |
| 255 | 0.000 |
| 270 | 0.007 |
| 285 | 0.018 |
| 300 | 0.032 |
| 315 | 0.041 |
| 330 | 0.030 |
| 345 | 0.013 |

**Oc1cc(CF)[nH]n1**

| C3-C4-C5-F6 angle (degrees) | torsional energy (eV) |
| --- | --- |
| 0 | 0.094 |
| 15 | 0.091 |
| 30 | 0.082 |
| 45 | 0.067 |
| 60 | 0.046 |
| 75 | 0.025 |
| 90 | 0.011 |
| 105 | 0.004 |
| 120 | 0.001 |
| 135 | 0.000 |
| 150 | 0.000 |
| 165 | 0.003 |
| 180 | 0.006 |
| 195 | 0.003 |
| 210 | 0.000 |
| 225 | 0.000 |
| 240 | 0.001 |
| 255 | 0.004 |
| 270 | 0.011 |
| 285 | 0.025 |
| 300 | 0.046 |
| 315 | 0.067 |
| 330 | 0.082 |
| 345 | 0.091 |